# Effects of one substituent (computed, gas phase, 298.15 K, ±2 kJ/mol)

## Bond dissociation enthalpy

{"substituent": "methoxy", "molecule": "CCCNC(=O)c1cccc(OC)c1", "product": "CCC[N]C(=O)c1cccc(OC)c1 + [H]", "bond_dissociation_enthalpy_kj_per_mol": 442.6}
{"substituent": "aminomethyl", "molecule": "CCCNC(=O)c1cccc(CN)c1", "product": "CCC[N]C(=O)c1cccc(CN)c1 + [H]", "bond_dissociation_enthalpy_kj_per_mol": 444.3}
{"substituent": "trifluoromethyl", "molecule": "CCCNC(=O)c1cccc(C(F)(F)F)c1", "product": "CCC[N]C(=O)c1cccc(C(F)(F)F)c1 + [H]", "bond_dissociation_enthalpy_kj_per_mol": 444.6}
{"substituent": "acetyl", "molecule": "CCCNC(=O)c1cccc(C(C)=O)c1", "product": "CCC[N]C(=O)c1cccc(C(C)=O)c1 + [H]", "bond_dissociation_enthalpy_kj_per_mol": 445.3}
{"substituent": "hydroxymethyl", "molecule": "CCCNC(=O)c1cccc(CO)c1", "product": "CCC[N]C(=O)c1cccc(CO)c1 + [H]", "bond_dissociation_enthalpy_kj_per_mol": 444.0}
{"substituent": "methylsulfonyl", "molecule": "CCCNC(=O)c1cccc(S(C)(=O)=O)c1", "product": "CCC[N]C(=O)c1cccc(S(C)(=O)=O)c1 + [H]", "bond_dissociation_enthalpy_kj_per_mol": 446.5}
{"substituent": "cyclopropyl", "molecule": "CCCNC(=O)c1cccc(C2CC2)c1", "product": "CCC[N]C(=O)c1cccc(C2CC2)c1 + [H]", "bond_dissociation_enthalpy_kj_per_mol": 443.7}
{"substituent": "chloro", "molecule": "CCCNC(=O)c1cccc(Cl)c1", "product": "CCC[N]C(=O)c1cccc(Cl)c1 + [H]", "bond_dissociation_enthalpy_kj_per_mol": 443.1}
{"substituent": "hydroxy", "molecule": "CCCNC(=O)c1cccc(O)c1", "product": "CCC[N]C(=O)c1cccc(O)c1 + [H]", "bond_dissociation_enthalpy_kj_per_mol": 444.8}
{"substituent": "formyl", "molecule": "CCCNC(=O)c1cccc(C=O)c1", "product": "CCC[N]C(=O)c1cccc(C=O)c1 + [H]", "bond_dissociation_enthalpy_kj_per_mol": 447.1}
{"substituent": "tert-butyl", "molecule": "CCCNC(=O)c1cccc(C(C)(C)C)c1", "product": "CCC[N]C(=O)c1cccc(C(C)(C)C)c1 + [H]", "bond_dissociation_enthalpy_kj_per_mol": 442.1}
{"substituent": "dimethylamino", "molecule": "CCCNC(=O)c1cccc(N(C)C)c1", "product": "CCC[N]C(=O)c1cccc(N(C)C)c1 + [H]", "bond_dissociation_enthalpy_kj_per_mol": 444.0}

{"substituent": "trifluoromethyl", "molecule": "CC(S)CCC(F)(F)F", "product": "C[C](S)CCC(F)(F)F + [H]", "bond_dissociation_enthalpy_kj_per_mol": 390.4}
{"substituent": "amino", "molecule": "CC(S)CCN", "product": "C[C](S)CCN + [H]", "bond_dissociation_enthalpy_kj_per_mol": 388.5}
{"substituent": "benzyl", "molecule": "CC(S)CCCc1ccccc1", "product": "C[C](S)CCCc1ccccc1 + [H]", "bond_dissociation_enthalpy_kj_per_mol": 388.3}
{"substituent": "dimethylamino", "molecule": "CC(S)CCN(C)C", "product": "C[C](S)CCN(C)C + [H]", "bond_dissociation_enthalpy_kj_per_mol": 392.2}
{"substituent": "phenyl", "molecule": "CC(S)CCc1ccccc1", "product": "C[C](S)CCc1ccccc1 + [H]", "bond_dissociation_enthalpy_kj_per_mol": 391.4}
{"substituent": "tert-butyl", "molecule": "CC(S)CCC(C)(C)C", "product": "C[C](S)CCC(C)(C)C + [H]", "bond_dissociation_enthalpy_kj_per_mol": 388.5}
{"substituent": "vinyl", "molecule": "C=CCCC(C)S", "product": "C=CCC[C](C)S + [H]", "bond_dissociation_enthalpy_kj_per_mol": 390.7}
{"substituent": "methoxy", "molecule": "COCCC(C)S", "product": "COCC[C](C)S + [H]", "bond_dissociation_enthalpy_kj_per_mol": 388.7}
{"substituent": "isopropyl", "molecule": "CC(C)CCC(C)S", "product": "C[C](S)CCC(C)C + [H]", "bond_dissociation_enthalpy_kj_per_mol": 387.5}
{"substituent": "ethynyl", "molecule": "C#CCCC(C)S", "product": "C#CCC[C](C)S + [H]", "bond_dissociation_enthalpy_kj_per_mol": 391.8}
{"substituent": "methylthio", "molecule": "CSCCC(C)S", "product": "CSCC[C](C)S + [H]", "bond_dissociation_enthalpy_kj_per_mol": 389.8}
{"substituent": "cyclopropyl", "molecule": "CC(S)CCC1CC1", "product": "C[C](S)CCC1CC1 + [H]", "bond_dissociation_enthalpy_kj_per_mol": 388.7}

## Proton affinity

{"substituent": "methoxy", "molecule": "COC(=N)CS", "product": "COC(=[NH2+])CS", "proton_affinity_kj_per_mol": 929.6}
{"substituent": "difluoromethyl", "molecule": "N=C(CS)C(F)F", "product": "[NH2+]=C(CS)C(F)F", "proton_affinity_kj_per_mol": 865.8}
{"substituent": "2-thienyl", "molecule": "N=C(CS)c1cccs1", "product": "[NH2+]=C(CS)c1cccs1", "proton_affinity_kj_per_mol": 963.3}
{"substituent": "H", "molecule": "N=CCS", "product": "[NH2+]=CCS", "proton_affinity_kj_per_mol": 906.2}
{"substituent": "cyclopropyl", "molecule": "N=C(CS)C1CC1", "product": "[NH2+]=C(CS)C1CC1", "proton_affinity_kj_per_mol": 952.6}
{"substituent": "trimethylsilyl", "molecule": "C[Si](C)(C)C(=N)CS", "product": "C[Si](C)(C)C(=[NH2+])CS", "proton_affinity_kj_per_mol": 967.2}
{"substituent": "hydroxy", "molecule": "N=C(O)CS", "product": "[NH2+]=C(O)CS", "proton_affinity_kj_per_mol": 917.4}